**Conformers, calculated (isolated molecules, atoms numbered as in the SMILES, hydrogens last, from a machine-learned potential, ±0.004 eV)**

**CS(=O)(=O)[C@]1(Oc2ccoc2)C[C@H]2CC[C@@]2(B(O)O)S1**

conformer: shape | energy above the lowest (eV)
- 1: C1-S2-C5-O6 -55°; S2-C5-O6-C7 -105°; C5-O6-C7-C8 -111°; C15-C16-B17-O18 -160°; C16-B17-O18-H34 -1°; hydrogen bond O18-H···O3 1.87 Å | 0.000
- 2: C1-S2-C5-O6 58°; S2-C5-O6-C7 -174°; C5-O6-C7-C8 112°; C15-C16-B17-O18 -160°; C16-B17-O18-H34 -2°; hydrogen bond O18-H···O3 1.94 Å | 0.077
- 3: C1-S2-C5-O6 -55°; S2-C5-O6-C7 -110°; C5-O6-C7-C8 71°; C15-C16-B17-O18 -156°; C16-B17-O18-H34 -3°; hydrogen bond O18-H···O3 1.88 Å | 0.137
- 4: C1-S2-C5-O6 -53°; S2-C5-O6-C7 -158°; C5-O6-C7-C8 -68°; C15-C16-B17-O18 -67°; C16-B17-O18-H34 179° | 0.358

**CN(c1cc2[nH]c(C(C)(C)C)nc2c(F)n1)[C@H](Cl)[N+](=O)[O-]**

- 1: C1-N2-C3-C4 -10°; N6-C7-C8-C9 167°; C1-N2-C17-Cl18 51°; N2-C17-N19-O20 8° | 0.000
- 2: C1-N2-C3-C4 -8°; N6-C7-C8-C9 -141°; C1-N2-C17-Cl18 51°; N2-C17-N19-O20 -170° | 0.001
- 3: C1-N2-C3-C4 -167°; N6-C7-C8-C9 44°; C1-N2-C17-Cl18 70°; N2-C17-N19-O20 -84° | 0.152

**CSC#CCOC(F)(F)F**

- 1: C4-C5-O6-C7 -179°; C5-O6-C7-F8 -179° | 0.000
- 2: C4-C5-O6-C7 89°; C5-O6-C7-F8 64° | 0.006
- 3: C4-C5-O6-C7 -88°; C5-O6-C7-F8 57° | 0.012

**OB(O)c1ncnn1/C=C/c1ncnc2ccccc12**

- 1: H21-O1-B2-O3 180°; O1-B2-O3-H22 0°; O1-B2-C4-N5 -1°; N7-N8-C9-C10 -1°; C9-C10-C11-N12 -5° | 0.000
- 2: H21-O1-B2-O3 -180°; O1-B2-O3-H22 0°; O1-B2-C4-N5 -1°; N7-N8-C9-C10 1°; C9-C10-C11-N12 -142° | 0.126
- 3: H21-O1-B2-O3 0°; O1-B2-O3-H22 0°; O1-B2-C4-N5 -1°; N7-N8-C9-C10 0°; C9-C10-C11-N12 0° | 0.333
- 4: H21-O1-B2-O3 -1°; O1-B2-O3-H22 0°; O1-B2-C4-N5 174°; N7-N8-C9-C10 1°; C9-C10-C11-N12 -141° | 0.471